Computed positions (Å) and forces (eV/Å, ±0.009), one bond to hydrogen stretched or pressed. Atoms in the order of the SMILES, hydrogens last

molecule                      bond     relaxed length (Å)  length (Å)  force on H, away from its neighbour (eV/Å)  energy above the relaxed shape (eV)
CC(=O)C/C=C\[C@@H](C=O)C(C)C  C4–H17   1.088               1.198       -2.660                                      0.161
[N-]=[N+]=NC/C=C\CC(N)=O      C7–H16   1.091               1.003       3.706                                       0.149
NCC/N=C\[SiH3]                Si6–H16  1.473               1.621       -1.986                                      0.164

CC(=O)C/C=C\[C@@H](C=O)C(C)C

{"atoms": ["C", "C", "O", "C", "C", "C", "C", "C", "O", "C", "C", "C", "H", "H", "H", "H", "H", "H", "H", "H", "H", "H", "H", "H", "H", "H", "H", "H"],
 "positions": [[1.92, 2.137, 2.235], [2.101, 2.615, 0.822], [2.527, 3.716, 0.552], [1.682, 1.652, -0.285], [0.211, 1.8, -0.537], [-0.715, 0.839, -0.447], [-0.469, -0.602, -0.077], [-0.609, -0.698, 1.424], [0.313, -0.862, 2.187], [-1.452, -1.551, -0.775], [-1.241, -2.985, -0.306], [-1.304, -1.455, -2.288], [0.884, 1.841, 2.398], [2.202, 2.921, 2.932], [2.523, 1.245, 2.404], [2.241, 1.933, -1.177], [1.958, 0.53, 0.031], [-0.112, 2.797, -0.813], [-1.748, 1.109, -0.639], [0.553, -0.896, -0.322], [-1.64, -0.572, 1.808], [-2.466, -1.237, -0.502], [-1.387, -3.091, 0.769], [-1.937, -3.659, -0.807], [-0.227, -3.315, -0.538], [-0.3, -1.76, -2.588], [-1.467, -0.44, -2.649], [-2.016, -2.113, -2.786]],
 "forces": [[0.009, 0.024, 0.025], [0.029, -0.08, 0.031], [-0.023, -0.048, -0.022], [0.552, -2.184, 0.651], [0.018, -0.125, 0.037], [0.001, -0.012, 0.002], [0.017, 0.0, -0.008], [0.02, 0.011, -0.007], [0.0, -0.008, 0.001], [0.015, 0.006, -0.018], [-0.035, -0.014, -0.005], [0.0, 0.017, -0.006], [0.0, -0.002, -0.004], [-0.008, -0.007, -0.01], [-0.002, 0.005, -0.001], [0.028, -0.08, 0.01], [-0.587, 2.499, -0.699], [0.022, 0.004, -0.006], [-0.008, 0.002, 0.0], [-0.041, -0.003, 0.001], [-0.014, 0.001, 0.006], [-0.006, -0.003, 0.001], [0.002, -0.003, -0.004], [0.02, 0.012, 0.016], [0.001, 0.0, -0.003], [-0.008, 0.003, 0.005], [0.002, -0.017, 0.006], [-0.001, 0.001, 0.001]]}

[N-]=[N+]=NC/C=C\CC(N)=O

{"atoms": ["N", "N", "N", "C", "C", "C", "C", "C", "N", "O", "H", "H", "H", "H", "H", "H", "H", "H"],
 "positions": [[-1.153, 1.858, -1.443], [-1.776, 1.441, -0.589], [-2.532, 1.04, 0.293], [-1.852, 0.149, 1.276], [-1.277, -1.073, 0.632], [0.007, -1.247, 0.308], [1.13, -0.269, 0.507], [2.036, -0.289, -0.714], [1.931, 0.781, -1.546], [2.802, -1.211, -0.916], [-2.63, -0.118, 1.983], [-1.095, 0.722, 1.81], [-1.979, -1.863, 0.399], [0.303, -2.185, -0.148], [0.768, 0.736, 0.716], [1.702, -0.566, 1.276], [2.417, 0.718, -2.422], [1.143, 1.4, -1.489]],
 "forces": [[0.031, 0.023, -0.042], [-0.046, -0.032, 0.06], [0.021, 0.001, -0.008], [-0.022, 0.008, -0.014], [0.011, 0.003, 0.0], [-0.049, -0.032, -0.069], [-1.973, 1.065, -2.664], [-0.042, 0.069, -0.13], [0.012, -0.05, 0.042], [-0.017, 0.022, 0.042], [-0.003, 0.001, 0.002], [0.008, 0.007, 0.005], [-0.008, -0.009, -0.001], [-0.011, 0.017, 0.014], [-0.026, 0.007, -0.051], [2.105, -1.104, 2.843], [0.012, 0.004, -0.03], [-0.005, 0.002, 0.001]]}

NCC/N=C\[SiH3]

{"atoms": ["N", "C", "C", "N", "C", "Si", "H", "H", "H", "H", "H", "H", "H", "H", "H", "H"],
 "positions": [[-0.465, 1.717, 1.04], [0.787, 1.051, 1.383], [0.991, -0.143, 0.468], [-0.067, -1.109, 0.699], [-0.779, -1.487, -0.293], [-0.642, -0.969, -2.114], [-1.243, 1.119, 1.286], [-0.571, 2.567, 1.576], [0.833, 0.705, 2.421], [1.605, 1.753, 1.226], [1.937, -0.629, 0.716], [1.038, 0.206, -0.571], [-1.559, -2.21, -0.045], [0.666, -1.366, -2.672], [-1.71, -1.688, -2.833], [-0.842, 0.629, -2.301]],
 "forces": [[0.025, -0.001, -0.008], [-0.018, -0.013, 0.029], [0.032, 0.006, -0.001], [-0.005, -0.014, -0.039], [0.012, 0.051, 0.025], [-0.217, 1.823, -0.199], [-0.012, -0.01, 0.0], [-0.004, 0.011, 0.014], [-0.001, 0.006, -0.022], [0.008, 0.007, -0.005], [-0.015, 0.003, 0.001], [-0.013, -0.005, 0.002], [-0.009, 0.008, -0.018], [-0.021, 0.051, 0.004], [-0.002, 0.035, -0.007], [0.24, -1.959, 0.222]]}